# Calculated geometry (isolated molecules, Å, at the energy minimum)

19
C7H10N2
H 0.50 0.36 -2.25
N 0.62 -0.06 -1.34
H -2.37 -0.28 -0.95
H 3.60 -1.88 0.24
H -0.06 -1.00 1.66
C 2.78 -1.73 0.92
H -3.26 1.22 0.80
C -1.86 1.86 -0.80
H -2.66 2.13 -1.47
H -0.98 2.48 -0.87
C 1.65 -1.05 0.22
C 0.35 -0.77 0.70
N 1.81 -0.61 -1.03
C -2.21 1.32 0.55
H -1.56 1.58 1.38
H 2.46 -2.70 1.31
C -1.66 0.40 -0.49
H 3.12 -1.14 1.77
C -0.29 -0.12 -0.34

Structure: Cc1cc(C2CC2)[nH]n1